Computed bond lengths and angles (gas phase, atoms numbered as in the SMILES, hydrogens last)

**CN(C/N=C/[C@@]1(C(C)(C)C/C=N/O)CCSC1)c1nnsn1**

bond: length (Å)
C1-N2: 1.454
N2-C3: 1.452
C3-N4: 1.460
N4=C5: 1.271
C5-C6: 1.513
C6-C7: 1.571
C7-C8: 1.530
C7-C9: 1.532
C7-C10: 1.548
C10-C11: 1.491
C11=N12: 1.274
N12-O13: 1.401
C6-C14: 1.536
C14-C15: 1.528
C15-S16: 1.824
S16-C17: 1.816
N2-C18: 1.368
C18:N19: 1.382
N19:N20: 1.290
N20:S21: 1.650
S21:N22: 1.620
C17-C6: 1.538
N22:C18: 1.322

angle: value (degrees)
C1-N2-C3: 116.2
C1-N2-C18: 116.0
C3-N2-C18: 116.2
N2-C3-N4: 109.6
C3-N4-C5: 115.1
N4-C5-C6: 122.5
C5-C6-C7: 109.7
C5-C6-C14: 109.9
C5-C6-C17: 106.5
C7-C6-C14: 112.6
C7-C6-C17: 114.2
C14-C6-C17: 103.7
C6-C7-C8: 112.1
C6-C7-C9: 109.2

**CN(C/N=C/c1ccccc1)c1ccccn1**

bond: length (Å)
C1-N2: 1.445
N2-C3: 1.443
C3-N4: 1.454
N4=C5: 1.270
C5-C6: 1.470
C6:C7: 1.394
C7:C8: 1.391
C8:C9: 1.389
C9:C10: 1.395
C10:C11: 1.386
N2-C12: 1.374
C12:C13: 1.410
C13:C14: 1.382
C14:C15: 1.392
C15:C16: 1.385
C16:N17: 1.334
C11:C6: 1.398
N17:C12: 1.339

angle: value (degrees)
C1-N2-C3: 118.8
C1-N2-C12: 119.9
C3-N2-C12: 120.4
N2-C3-N4: 117.9
C3-N4-C5: 118.8
N4-C5-C6: 122.2
C5-C6-C7: 119.1
C5-C6-C11: 121.5
C7-C6-C11: 119.4
C6-C7-C8: 120.5
C7-C8-C9: 119.8
C8-C9-C10: 119.9
C9-C10-C11: 120.3
C10-C11-C6: 120.0